**Geometry, computed (isolated molecules, Å, at the energy minimum)**

**C[C@H](CO)[C@H]1O[C@H](C#N)O[C@@H]1Cl, C7H10ClNO3**

Rotational constants (GHz): 1.074, 0.643, 0.513

22
C[C@H](CO)[C@H]1O[C@H](C#N)O[C@@H]1Cl
H -1.7956 -2.3502 -0.8234
O -1.1385 -2.0343 1.1211
H -0.0654 2.0322 -1.1888
H 0.1719 0.1787 1.1640
O 1.8792 1.7481 -0.7060
O 1.4737 -0.4193 -0.3321
C 0.5263 1.7008 -0.3422
N 3.3409 0.7946 2.2416
H -0.7803 -0.3120 -1.6811
C 2.9420 0.7051 1.1606
H -3.0629 -0.1740 -0.6951
H -0.9557 -2.9421 1.3634
H -2.2072 1.3443 -0.4346
H -0.0334 -2.3642 -0.6061
H -2.3734 0.1884 0.8872
C -0.9623 -1.8930 -0.2817
C -0.9221 -0.4078 -0.6004
C -2.2166 0.2838 -0.1851
C 0.2676 0.2402 0.0787
C 2.4586 0.5525 -0.2420
H 3.2936 0.2949 -0.8863
Cl 0.1597 2.8334 0.9882

**C[C@H](CO)[C@H]1O[C@H]1[Si](C)(C)C, C8H18O2Si**

Rotational constants (GHz): 1.397, 0.610, 0.554

29
C[C@H](CO)[C@H]1O[C@H]1[Si](C)(C)C
H -3.3106 1.1518 -1.6788
H -0.7267 -1.8429 1.1683
C 0.7855 1.3111 0.4967
C 1.8545 -0.2389 2.1005
C 2.9651 0.2792 -0.0956
H -0.8160 -0.2048 -2.8114
Si -1.6135 -0.2022 -0.4861
H -2.1098 -0.9642 1.8199
H -3.9751 -0.4097 -1.2016
H 3.6375 -0.5483 0.1306
O 0.4577 1.7537 -0.8229
H 2.4309 -1.1553 2.2194
H 3.4390 1.2002 0.2681
C -3.3324 0.4106 -0.8787
C 1.6376 0.0752 0.6257
H 2.0682 0.8748 -1.6985
C -1.7049 -1.4302 0.9201
H 1.1369 -0.7656 0.1422
H 2.4007 0.5680 2.5916
H 0.9048 -0.3644 2.6202
H 1.0990 2.1299 1.1416
O 2.8187 0.3042 -1.5014
H 0.1878 -1.2722 -1.8427
H -3.7969 0.8732 -0.0066
C -0.8372 -0.9418 -2.0078
C -0.6209 1.3101 0.0602
H -1.1993 2.1593 0.4210
H -1.4205 -1.7984 -2.3503
H -2.3601 -2.2621 0.6562

**C[C@H](CO)CC[C@H]1CO[C@]2(F)[C@H](Cl)[C@@H]([N+](=O)[O-])C[C@]2(C)C1, C14H23ClFNO4**

Rotational constants (GHz): 0.545, 0.122, 0.117

44
C[C@H](CO)CC[C@H]1CO[C@]2(F)[C@H](Cl)[C@@H]([N+](=O)[O-])C[C@]2(C)C1
H 1.8349 1.8553 -0.3659
H 1.2441 -0.2756 -2.3654
H 1.8245 -1.0564 3.4844
O 2.1654 0.7810 1.3705
H -1.2729 0.4033 -4.1043
C 1.8900 0.8150 -0.0325
H -0.7251 1.7109 0.0262
H 0.0415 -1.2999 2.0221
C -1.2447 1.8010 2.5676
H -1.7545 -0.3062 -1.7961
C 1.5177 1.0800 3.6012
H -0.2393 -1.1896 -5.6776
Cl 3.2018 1.2788 4.0872
C -0.8636 -0.6829 -2.3033
C 0.3556 0.1170 -1.8648
H -1.4455 0.1436 0.3541
H 0.2472 1.1598 -2.1838
C -1.1352 -0.6421 -3.8077
F 1.2901 2.7779 1.9257
H 0.7308 -0.9631 -0.0563
H 1.0297 -2.8422 -4.7297
H 0.9020 -0.5013 -4.5154
N 0.5654 -0.6844 5.0835
H 2.7515 0.3450 -0.5009
C -2.4063 -1.4164 -4.1371
C -0.1442 -0.4643 2.6923
C 0.0388 -1.1641 -4.6199
H -0.7405 -1.7247 -1.9983
C -0.5219 0.7189 0.4441
C -0.2030 0.8813 1.9320
H -1.0837 -0.6481 3.2107
H 0.9201 1.7244 4.2382
O 0.9237 -1.7522 5.5498
C 1.0266 -0.3548 3.6968
H -1.1877 2.8012 2.1431
H -1.1322 1.8713 3.6486
C 1.2257 1.4183 2.1460
H -2.2381 1.3975 2.3684
H -2.2842 -2.4689 -3.8849
C 0.6055 0.0814 -0.3596
O -0.1700 0.1192 5.6387
O 0.3594 -2.4709 -4.1554
H -3.2538 -1.0266 -3.5740
H -2.6454 -1.3476 -5.1984

**C[C@H](CO)CC[C@H]1CO[C@]2(F)[C@@H](Cl)[C@@H]([N+](=O)[O-])C[C@@]2(C)C1, C14H23ClFNO4**

Rotational constants (GHz): 0.629, 0.139, 0.126

44
C[C@H](CO)CC[C@H]1CO[C@]2(F)[C@@H](Cl)[C@@H]([N+](=O)[O-])C[C@@]2(C)C1
H 2.7630 0.8479 1.7650
C 0.7466 -1.2997 -4.1357
H 2.0222 2.5035 3.3287
C 1.4938 1.5597 3.3991
H -0.2202 2.7992 2.9134
H 1.0700 -0.5413 -0.3999
C -1.5180 -1.5627 -0.9831
H 2.6388 -1.7653 -4.0222
H 0.4547 -2.2470 -4.6030
C -1.5971 -0.4904 -3.9144
H 0.8563 -0.5497 -4.9247
H -2.0164 -1.3659 -4.4142
H 0.3847 -2.2669 -1.7084
C 1.8262 0.5843 2.2526
H -0.2409 2.2872 0.0860
O 2.2890 1.8701 5.5492
C -0.0449 1.8139 3.3333
O 1.9666 -1.4479 -3.4185
C -0.5177 0.7701 2.3356
C -0.5747 -1.9529 -2.1195
O 1.8301 -0.1640 4.9559
Cl -0.9028 1.7697 4.8704
O -1.7460 1.0145 1.7911
H -1.3998 0.2684 -4.6717
H -3.0561 0.2892 0.4407
H 1.9051 -0.4192 2.6638
H -2.5266 -1.4002 -1.3731
H -0.9906 -2.8251 -2.6339
C 0.6198 0.6932 1.3156
N 1.9113 1.0317 4.7449
F -0.5536 -0.4480 3.0080
H -2.3097 -0.9449 1.4667
H 0.3746 -1.4182 0.9619
H -1.5909 -2.4039 -0.2879
C 0.3244 -0.4855 0.3956
C -2.1201 -0.0423 0.8834
C -0.3274 -0.8608 -3.1591
C 0.7182 1.9918 0.5040
H 0.0616 0.0315 -2.6590
H 1.4231 1.8422 -0.3144
C -1.0820 -0.3251 -0.2008
H 1.0889 2.8245 1.1015
H -1.0744 0.5309 -0.8799
H -2.3591 -0.0968 -3.2432

**C[C@H](CO)CN(/C(Cl)=N\O)[C@]1(S(N)(=O)=O)CCC[C@H](C#CF)C1, C13H21ClFN3O4S**

Rotational constants (GHz): 0.307, 0.170, 0.151

44
C[C@H](CO)CN(/C(Cl)=N\O)[C@]1(S(N)(=O)=O)CCC[C@H](C#CF)C1
C 1.4655 -1.2445 0.8209
C -2.4265 1.8806 0.0900
O -0.0961 -3.2525 -0.7098
H -1.6506 3.8991 -0.1039
C 0.9756 -0.4215 -1.5213
H -0.8463 -2.6349 1.8260
C 0.2796 1.2018 1.3710
C -3.1067 1.0658 1.1787
H 3.9653 -0.2351 -1.2706
C 2.9596 -0.9298 -4.3557
O -0.4757 -0.0298 3.0558
H 1.1664 -1.0833 1.8528
C 3.3391 -1.0272 -0.8605
H 1.3011 0.6216 -1.5194
H -3.2423 -0.4398 -0.1003
C -2.1516 3.2800 0.6386
H -0.4115 0.0485 4.0122
C 0.3726 -0.7288 -0.1326
C 2.1816 -1.3137 -1.8380
C 2.6054 -1.1220 -3.2269
O -3.4506 -0.2672 0.8236
H 3.5324 -0.9216 1.2941
N -0.3714 0.4294 0.4226
S -0.8449 -2.0967 -0.3314
H -1.5170 0.4954 -1.2823
H -4.0195 1.5879 1.4746
C -1.1902 1.2026 -0.5296
H 3.9610 -1.9194 -0.7892
O -1.9055 -1.6316 -1.1805
H -1.5236 3.2499 1.5285
H -3.0875 3.7678 0.9094
Cl 1.2048 2.5979 0.8406
H -0.5869 1.9642 -1.0324
N -1.5083 -2.3621 1.1152
H -2.1485 -1.6128 1.3812
H 1.5484 -2.3219 0.6743
H -3.1332 1.9896 -0.7394
F 3.3367 -0.7422 -5.5666
H 2.7541 0.4688 0.5882
N 0.2914 1.0654 2.6407
C 2.8243 -0.6159 0.5247
H -2.4552 1.0139 2.0524
H 0.2206 -0.5250 -2.2995
H 1.8642 -2.3508 -1.7262

**C[C@H](CO)N(Cc1nscc1N)c1ccc2nscc2c1C(=O)O, C15H16N4O3S2**

Rotational constants (GHz): 0.350, 0.162, 0.134

40
C[C@H](CO)N(Cc1nscc1N)c1ccc2nscc2c1C(=O)O
H 1.9075 -1.5222 -1.8093
O 0.7451 1.0492 1.7876
C -2.4885 -2.4769 0.7153
H 3.0423 0.5978 -2.0967
C -0.2763 -0.9506 -0.0634
S 0.8558 4.3113 -0.2209
O 3.3864 0.9545 -0.0936
N 0.8236 -0.1696 -0.5619
N -3.5497 -3.1558 1.1668
H -2.7807 -0.5590 3.4437
C -0.8927 -0.6071 1.1204
C -1.8233 -2.7931 -0.5004
H 1.6276 -2.5613 0.4817
H -2.2469 1.0953 -0.4949
C -2.0355 -1.3821 1.5218
H 2.6111 -1.2501 1.1551
H 1.0885 0.7761 -2.4304
H -1.5096 4.6433 0.3169
S -4.0146 -2.4837 2.5717
H 3.3174 -2.3960 0.0114
O -1.1519 0.9195 2.9132
C -1.0338 2.7052 -0.6269
C -0.7540 -2.0359 -0.8671
H -0.2354 -2.2462 -1.7929
C 3.1940 0.0569 -1.1604
H -0.5838 0.3984 -2.0525
C 2.4143 -1.8420 0.2621
H -3.0031 2.5320 -0.2423
H 2.8525 1.7403 -0.2768
C -2.8489 -1.2758 2.6452
C 0.1902 2.1384 -1.0816
C -0.4489 0.5233 2.0138
H 4.1067 -0.5291 -1.2751
N -2.2742 2.0692 -0.7625
C -0.7998 3.9577 -0.1158
C 0.3574 0.7520 -1.6265
C 2.0483 -0.9266 -0.8949
H 1.0928 0.6730 0.9375
H -2.1802 -3.6149 -1.1039
N 1.2699 2.8844 -0.9135